# Heats of reaction (computed, isolated molecules, 298.15 K, ±2 to 4 kJ/mol)

| reaction | ΔH (kJ/mol) |
| --- | --- |
| CC(=O)c1cc2ccc(S)cc2o1 + hydroxylamine, NO -> CC(=NO)c1cc2ccc(S)cc2o1 + water, O | -46.2 |
| CC(=O)c1cc2ccc(S)cc2o1 + hydrogen cyanide, C#N -> CC(O)(C#N)c1cc2ccc(S)cc2o1 | -27.8 |
| CC(=O)c1cc2ccc(S)cc2o1 + chlorine, ClCl -> CC(=O)c1cc2c(Cl)cc(S)cc2o1 + hydrogen chloride, Cl | -120.4 |
| CC(=O)c1cc2ccc(S)cc2o1 + methanol, CO -> COC(C)(O)c1cc2ccc(S)cc2o1 | -29.0 |
| CC(=O)c1cc2ccc(S)cc2o1 + water, O -> CC(O)(O)c1cc2ccc(S)cc2o1 | -9.6 |
| CC(=O)c1cc2ccc(S)cc2o1 + hydrogen, [H][H] -> CC(O)c1cc2ccc(S)cc2o1 | -51.4 |
| CC(=O)c1cc2ccc(S)cc2o1 + methane, C -> acetaldehyde, CC=O + Cc1cc2ccc(S)cc2o1 | 33.5 |
| CC(=O)c1cc2ccc(S)cc2o1 + chlorine, ClCl -> O=C(CCl)c1cc2ccc(S)cc2o1 + hydrogen chloride, Cl | -97.7 |
| NC(=O)c1ccnc(Cl)n1 + nitric acid, O[N+](=O)[O-] -> NC(=O)c1nc(Cl)ncc1[N+](=O)[O-] + water, O | -71.4 |
| NC(=O)c1ccnc(Cl)n1 + chlorine, ClCl -> NC(=O)c1nc(Cl)ncc1Cl + hydrogen chloride, Cl | -90.6 |
| NC(=O)c1ccnc(Cl)n1 + water, O -> ammonia, N + O=C(O)c1ccnc(Cl)n1 | 21.8 |
| NC(=O)c1ccnc(Cl)n1 + nitric acid, O[N+](=O)[O-] -> NC(=O)c1cc([N+](=O)[O-])nc(Cl)n1 + water, O | -99.4 |
| NC(=O)c1ccnc(Cl)n1 + chlorine, ClCl -> NC(=O)c1cc(Cl)nc(Cl)n1 + hydrogen chloride, Cl | -123.4 |
| C#CC(NC(=O)c1ccccc1)S(C)(=O)=O + nitric acid, O[N+](=O)[O-] -> C#CC(NC(=O)c1cccc([N+](=O)[O-])c1)S(C)(=O)=O + water, O | -118.7 |
| C#CC(NC(=O)c1ccccc1)S(C)(=O)=O + nitric acid, O[N+](=O)[O-] -> C#CC(NC(=O)c1ccc([N+](=O)[O-])cc1)S(C)(=O)=O + water, O | -119.3 |
| C#CC(NC(=O)c1ccccc1)S(C)(=O)=O + chlorine, ClCl -> C#CC(NC(=O)c1cccc(Cl)c1)S(C)(=O)=O + hydrogen chloride, Cl | -119.5 |
| C#CC(NC(=O)c1ccccc1)S(C)(=O)=O + methane, C -> propyne, C#CC + CS(=O)(=O)CNC(=O)c1ccccc1 | -7.3 |
| C#CC(NC(=O)c1ccccc1)S(C)(=O)=O + chlorine, ClCl -> C#CC(NC(=O)c1ccc(Cl)cc1)S(C)(=O)=O + hydrogen chloride, Cl | -120.6 |
| C#CC(NC(=O)c1ccccc1)S(C)(=O)=O + methane, C -> acetylene, C#C + CC(NC(=O)c1ccccc1)S(C)(=O)=O | -1.7 |
| C#CC(NC(=O)c1ccccc1)S(C)(=O)=O + water, O -> C#CC(N)S(C)(=O)=O + benzoic acid, O=C(O)c1ccccc1 | 10.7 |
| C#CC(NC(=O)c1ccccc1)S(C)(=O)=O + hydrogen, [H][H] -> C=CC(NC(=O)c1ccccc1)S(C)(=O)=O | -190.1 |
| CC(=O)C1CCC(Br)CC1N -> CC(=O)C1CC=CCC1N + hydrogen bromide, Br | 74.5 |
| CC(=O)C1CCC(Br)CC1N -> CC(=O)C1CCC=CC1N + hydrogen bromide, Br | 82.2 |
| CC(=O)C1CCC(Br)CC1N + water, O -> CC(O)(O)C1CCC(Br)CC1N | -22.6 |
| CC(=O)C1CCC(Br)CC1N + methylamine, CN -> CN=C(C)C1CCC(Br)CC1N + water, O | -3.3 |
| CC(=O)C1CCC(Br)CC1N + chlorine, ClCl -> CC(=O)C1C(N)CC(Br)CC1Cl + hydrogen chloride, Cl | -125.8 |
| CC(=O)C1CCC(Br)CC1N + hydrogen chloride, Cl -> CC(=O)C1CCC(Cl)CC1N + hydrogen bromide, Br | 8.0 |
| CC(=O)C1CCC(Br)CC1N + hydrogen, [H][H] -> CC(O)C1CCC(Br)CC1N | -59.6 |
| CC(=O)C1CCC(Br)CC1N + ammonia, N -> CC(=O)C1CCC(N)CC1N + hydrogen bromide, Br | 21.8 |
| N#CC(N)(Cc1ccc([N+](=O)[O-])cc1)C1CC1 + hydrogen, [H][H] -> CCCC(N)(C#N)Cc1ccc([N+](=O)[O-])cc1 | -149.3 |
| N#CC(N)(Cc1ccc([N+](=O)[O-])cc1)C1CC1 + chlorine, ClCl -> N#CC(N)(Cc1ccc([N+](=O)[O-])cc1Cl)C1CC1 + hydrogen chloride, Cl | -116.1 |
| N#CC(N)(Cc1ccc([N+](=O)[O-])cc1)C1CC1 + methane, C -> CCc1ccc([N+](=O)[O-])cc1 + N#CC(N)C1CC1 | 29.8 |
| N#CC(N)(Cc1ccc([N+](=O)[O-])cc1)C1CC1 + chlorine, ClCl -> N#CC(N)(Cc1ccc([N+](=O)[O-])c(Cl)c1)C1CC1 + hydrogen chloride, Cl | -87.0 |
| N#CC(N)(Cc1ccc([N+](=O)[O-])cc1)C1CC1 + hydrogen, [H][H] -> CC(C)C(N)(C#N)Cc1ccc([N+](=O)[O-])cc1 | -152.3 |
| N#CC(N)(Cc1ccc([N+](=O)[O-])cc1)C1CC1 + chlorine, ClCl -> N#CC(N)(Cc1ccc([N+](=O)[O-])cc1)C1(Cl)CC1 + hydrogen chloride, Cl | -114.4 |
| N#CC(N)(Cc1ccc([N+](=O)[O-])cc1)C1CC1 + 3 hydrogen, [H][H] -> N#CC(N)(Cc1ccc(N)cc1)C1CC1 + 2 water, O | -458.7 |
| N#CC(N)(Cc1ccc([N+](=O)[O-])cc1)C1CC1 + chlorine, ClCl -> N#CC(N)(C1CC1)C(Cl)c1ccc([N+](=O)[O-])cc1 + hydrogen chloride, Cl | -105.1 |
| C=C(C)CC(=S)OC + hydrogen chloride, Cl -> COC(=S)CC(C)CCl | -59.9 |
| C=C(C)CC(=S)OC + chlorine, ClCl -> C=C(C)C(Cl)C(=S)OC + hydrogen chloride, Cl | -110.3 |
| C=C(C)CC(=S)OC + hydrogen, [H][H] -> COC(=S)CC(C)C | -123.3 |
| C=C(C)CC(=S)OC + 1,3-butadiene, C=CC=C -> COC(=S)CC1(C)CC=CCC1 | -162.8 |
| C=C(C)CC(=S)OC + hydrogen bromide, Br -> COC(=S)CC(C)(C)Br | -76.4 |
| C=C(C)CC(=S)OC + water, O -> COC(=S)CC(C)CO | -33.2 |
| C=C(C)CC(=S)OC + methane, C -> C=C(C)CC + COC=S | 33.3 |
| C=C(C)CC(=S)OC + hydrogen bromide, Br -> COC(=S)CC(C)CBr | -67.1 |
| O=CC1CCN([N+](=O)[O-])CC1 + methylamine, CN -> CN=CC1CCN([N+](=O)[O-])CC1 + water, O | -24.9 |
| O=CC1CCN([N+](=O)[O-])CC1 + hydroxylamine, NO -> O=[N+]([O-])N1CCC(C=NO)CC1 + water, O | -56.3 |
| O=CC1CCN([N+](=O)[O-])CC1 + hydrogen, [H][H] -> O=[N+]([O-])N1CCC(CO)CC1 | -77.3 |
| O=CC1CCN([N+](=O)[O-])CC1 + water, O -> O=[N+]([O-])N1CCC(C(O)O)CC1 | -35.7 |
| O=CC1CCN([N+](=O)[O-])CC1 + methane, C -> formaldehyde, C=O + CC1CCN([N+](=O)[O-])CC1 | 35.7 |
| O=CC1CCN([N+](=O)[O-])CC1 + methanol, CO -> COC(O)C1CCN([N+](=O)[O-])CC1 | -55.1 |
| O=CC1CCN([N+](=O)[O-])CC1 + chlorine, ClCl -> O=CC1(Cl)CCN([N+](=O)[O-])CC1 + hydrogen chloride, Cl | -131.5 |
| O=CC1CCN([N+](=O)[O-])CC1 + hydrogen peroxide, OO -> O=C(O)C1CCN([N+](=O)[O-])CC1 + water, O | -372.6 |
| C#CCC(=O)CF + hydroxylamine, NO -> C#CCC(CF)=NO + water, O | -50.8 |
| C#CCC(=O)CF + chlorine, ClCl -> C#CCC(=O)C(F)Cl + hydrogen chloride, Cl | -117.6 |
| C#CCC(=O)CF + water, O -> C#CCC(O)(O)CF | -39.7 |
| C#CCC(=O)CF + hydrogen, [H][H] -> C#CCC(O)CF | -83.9 |
| C#CCC(=O)CF + hydrogen, [H][H] -> C=CCC(=O)CF | -176.4 |
| C#CCC(=O)CF + methylamine, CN -> C#CCC(CF)=NC + water, O | -9.4 |
| C#CCC(=O)CF + chlorine, ClCl -> C#CC(Cl)C(=O)CF + hydrogen chloride, Cl | -95.0 |
| C#CCC(=O)CF + methane, C -> propyne, C#CC + CC(=O)CF | -5.6 |
| CC(=O)c1ccc(C(C)C)nn1 + chlorine, ClCl -> CC(C)c1ccc(C(=O)CCl)nn1 + hydrogen chloride, Cl | -100.8 |
| CC(=O)c1ccc(C(C)C)nn1 + chlorine, ClCl -> CC(=O)c1cc(Cl)c(C(C)C)nn1 + hydrogen chloride, Cl | -117.3 |
| CC(=O)c1ccc(C(C)C)nn1 + nitric acid, O[N+](=O)[O-] -> CC(=O)c1nnc(C(C)C)cc1[N+](=O)[O-] + water, O | -82.8 |
| CC(=O)c1ccc(C(C)C)nn1 + water, O -> CC(C)c1ccc(C(C)(O)O)nn1 | -19.5 |
| CC(=O)c1ccc(C(C)C)nn1 + methane, C -> ethane, CC + CC(C)c1ccc(C=O)nn1 | 42.9 |
| CC(=O)c1ccc(C(C)C)nn1 + methane, C -> acetaldehyde, CC=O + Cc1ccc(C(C)C)nn1 | 40.0 |
| CC(=O)c1ccc(C(C)C)nn1 + nitric acid, O[N+](=O)[O-] -> CC(=O)c1cc([N+](=O)[O-])c(C(C)C)nn1 + water, O | -96.1 |
| CC(=O)c1ccc(C(C)C)nn1 + chlorine, ClCl -> CC(=O)c1nnc(C(C)C)cc1Cl + hydrogen chloride, Cl | -98.4 |
| O=C(CF)C[N+](=O)[O-] + chlorine, ClCl -> O=C(C[N+](=O)[O-])C(F)Cl + hydrogen chloride, Cl | -109.7 |
| O=C(CF)C[N+](=O)[O-] + methanol, CO -> COC(O)(CF)C[N+](=O)[O-] | -64.7 |
| O=C(CF)C[N+](=O)[O-] + methane, C -> CC[N+](=O)[O-] + O=CCF | 17.1 |
| O=C(CF)C[N+](=O)[O-] + hydroxylamine, NO -> O=[N+]([O-])CC(CF)=NO + water, O | -59.2 |
| O=C(CF)C[N+](=O)[O-] + chlorine, ClCl -> O=C(CF)C(Cl)[N+](=O)[O-] + hydrogen chloride, Cl | -91.9 |
| O=C(CF)C[N+](=O)[O-] + methylamine, CN -> CN=C(CF)C[N+](=O)[O-] + water, O | -16.5 |
| O=C(CF)C[N+](=O)[O-] + hydrogen, [H][H] -> O=[N+]([O-])CC(O)CF | -92.9 |
| O=C(CF)C[N+](=O)[O-] + hydrogen cyanide, C#N -> N#CC(O)(CF)C[N+](=O)[O-] | -54.6 |
| CCCC(N)C#N + chlorine, ClCl -> CCC(Cl)C(N)C#N + hydrogen chloride, Cl | -122.0 |
| CCCC(N)C#N + water, O -> CCCC(N)C(N)=O | -81.9 |
| CCCC(N)C#N + methane, C -> acetonitrile, CC#N + CCCCN | 14.8 |
| CCCC(N)C#N + chlorine, ClCl -> N#CC(N)CCCCl + hydrogen chloride, Cl | -119.4 |
| COC(=O)CNC(=O)OCBr + chlorine, ClCl -> COC(=O)C(Cl)NC(=O)OCBr + hydrogen chloride, Cl | -115.8 |
| COC(=O)CNC(=O)OCBr + water, O -> COC(=O)CNC(=O)O + OCBr | 0.6 |
| COC(=O)CNC(=O)OCBr + ammonia, N -> COC(=O)CNC(=O)OCN + hydrogen bromide, Br | -18.2 |
| COC(=O)CNC(=O)OCBr + hydrogen chloride, Cl -> COC(=O)CNC(=O)OCCl + hydrogen bromide, Br | 3.0 |
| COC(=O)CNC(=O)OCBr + water, O -> COC(=O)CN + O=C(O)OCBr | 35.6 |
| COC(=O)CNC(=O)OCBr + methane, C -> CCNC(=O)OCBr + methyl formate, COC=O | 38.6 |
| COC(=O)CNC(=O)OCBr + chlorine, ClCl -> O=C(CNC(=O)OCBr)OCCl + hydrogen chloride, Cl | -114.3 |
| COC(=O)CNC(=O)OCBr + methane, C -> CNC(=O)OCBr + methyl acetate, COC(C)=O | 20.4 |